# Calculated tautomers (isolated molecules, 298.15 K, from a machine-learned potential, ±0.4 kcal/mol)

| tautomer A | tautomer B | ΔH (A to B) (kcal/mol) | ΔG (A to B) (kcal/mol) |
| --- | --- | --- | --- |
| CC(=O)Oc1ccccc1C1CC1 | C=C(O)Oc1ccccc1C1CC1 | 24.8 | 25.0 |
| CCOC(=O)C(N)[N+](=O)[O-] | CCOC(=O)C(N)=[N+]([O-])O | 5.6 | 6.3 |
| CCOC(=O)C(N)[N+](=O)[O-] | CCOC(O)=C(N)[N+](=O)[O-] | 14.0 | 14.0 |
| CCOC(=O)C(N)[N+](=O)[O-] | CCOC(O)C(=N)[N+](=O)[O-] | 23.3 | 23.1 |
| O=C(CCO)NO | OCC=C(O)NO | 24.2 | 23.4 |
| O=C(CCO)NO | OCCC(O)=NO | 1.6 | 1.5 |
| O=C(CCO)NO | O=NC(O)CCO | 25.5 | 25.5 |
| CCCC(=O)Br | CCC=C(O)Br | 19.9 | 19.3 |